Bonds broken and formed, calculated (isolated molecules, 298.15 K, bond dissociation enthalpies in kJ/mol, ±1.8 kJ/mol)

CCCN=NC + C (methane) → CN=NCC(C)C + [H][H] (hydrogen)
Broken: C-H in CCCN=NC 415.6, C-H in C (methane) 438.0
Formed: C-C in CN=NCC(C)C 373.2, H-H in [H][H] (hydrogen) 435.4
ΔH = 853.6 - 808.6 = 45.0 kJ/mol

CSC(C)(C)CF + [H][H] (hydrogen) → F (hydrogen fluoride) + CSC(C)(C)C
Broken: F-C in CSC(C)(C)CF 468.6, H-H in [H][H] (hydrogen) 435.4
Formed: F-H in F (hydrogen fluoride) 570.3, C-H in CSC(C)(C)C 420.3
ΔH = 904.0 - 990.6 = -86.6 kJ/mol